Electron affinities of radicals (computed, isolated molecules, 298.15 K, from a machine-learned potential, ±0.5 kcal/mol):

radical: anion, electron affinity (kcal/mol)
- CC(=O)NC1C[N]CCO1: CC(=O)NC1C[N-]CCO1, 34.5
- [CH2]C(=O)NC1CNCCO1: [CH2-]C(=O)NC1CNCCO1, 39.3
- CC(=O)[N]C1CNCCO1: CC(=O)[N-]C1CNCCO1, 67.4
- [C]#CC(F)Cl: [C-]#CC(F)Cl, 87.2